Tautomers, computed (gas phase, 298.15 K, machine-learned potential, ±0.5 kcal/mol)

tautomer A: tautomer B | ΔH (A to B) (kcal/mol) | ΔG (A to B) (kcal/mol) | B at equilibrium (%)
CC(C)CC(=O)OCO: CC(C)C=C(O)OCO | 27.9 | 27.3 | <1
NC(=O)c1c[nH]c2cc(Br)ccc12: N=C(O)c1c[nH]c2cc(Br)ccc12 | 11.1 | 11.3 | <1
NC(=O)c1c[nH]c2cc(Br)ccc12: NC(O)=C1C=Nc2cc(Br)ccc21 | 21.8 | 21.6 | <1
NC(=O)c1c[nH]c2cc(Br)ccc12: NC(=O)C1C=Nc2cc(Br)ccc21 | 12.7 | 12.5 | <1
NC(=O)c1c[nH]c2cc(Br)ccc12: N=C(O)C1C=Nc2cc(Br)ccc21 | 24.8 | 24.9 | <1
CC(=O)NCS(=O)(=O)NCCN: CC(O)=NCS(=O)(=O)NCCN | 15.3 | 15.6 | <1
CC(=O)NCS(=O)(=O)NCCN: C=C(O)NCS(=O)(=O)NCCN | 28.2 | 28.0 | <1
CC(C)(C)c1cccc(O)c1: CC(C)(C)C1=CC=CC(=O)C1 | 16.6 | 16.1 | <1
C#Cc1cc(S)ccn1: C#Cc1cc(=S)cc[nH]1 | 5.8 | 6.2 | <1
C#Cc1cc(S)ccn1: C#CC1=NC=CC(=S)C1 | 23.9 | 23.7 | <1
C=CC1COC(=O)C1COC: C=CC1COC(O)=C1COC | 22.7 | 22.2 | <1